Bond dissociation enthalpies (computed, gas phase, 298.15 K, machine-learned potential, ±0.5 kcal/mol):

**NCc1cccc(OC[N+](=O)[O-])c1**

| bond | radicals formed | bond dissociation enthalpy (kcal/mol) |
| --- | --- | --- |
| C-N | [NH2] + [CH2]c1cccc(OC[N+](=O)[O-])c1 | 73.9 |
| C-C | [CH2]N + O=[N+]([O-])COc1c[c]ccc1 | 96.4 |
| C-O | NCc1c[c]ccc1 + [O]C[N+](=O)[O-] | 102.0 |
| C-O | NCc1cccc([O])c1 + [CH2][N+](=O)[O-] | 65.7 |
| N-H | [NH]Cc1cccc(OC[N+](=O)[O-])c1 + [H] | 100.2 |
| C-H | N[CH]c1cccc(OC[N+](=O)[O-])c1 + [H] | 80.1 |
| C-H | NCc1[c]ccc(OC[N+](=O)[O-])c1 + [H] | 113.6 |
| C-H | NCc1c[c]cc(OC[N+](=O)[O-])c1 + [H] | 112.9 |
| C-H | NCc1cc[c]c(OC[N+](=O)[O-])c1 + [H] | 113.7 |
| C-H | NCc1cccc(O[CH][N+](=O)[O-])c1 + [H] | 94.1 |
| C-H | NCc1[c]c(OC[N+](=O)[O-])ccc1 + [H] | 113.0 |
| C-N | [CH2]Oc1cccc(CN)c1 + O=[N+][O-] | 58.2 |

**FC(F)C1CC2CCC2N1**

| bond | radicals formed | bond dissociation enthalpy (kcal/mol) |
| --- | --- | --- |
| C-F | [F] + F[CH]C1CC2CCC2N1 | 122.7 |
| C-C | F[CH]F + [CH]1CC2CCC2N1 | 89.2 |
| C-H | F[C](F)C1CC2CCC2N1 + [H] | 103.1 |
| C-H | FC(F)[C]1CC2CCC2N1 + [H] | 91.2 |
| C-H | FC(F)C1[CH]C2CCC2N1 + [H] | 100.5 |
| C-H | FC(F)C1C[C]2CCC2N1 + [H] | 102.8 |
| C-H | FC(F)C1CC2[CH]CC2N1 + [H] | 100.4 |
| C-H | FC(F)C1CC2C[CH]C2N1 + [H] | 100.7 |
| C-H | FC(F)C1CC2CC[C]2N1 + [H] | 98.2 |
| N-H | FC(F)C1CC2CCC2[N]1 + [H] | 95.3 |